Calculated effects of one substituent (isolated molecules, 298.15 K, ±2 kJ/mol)

Bond dissociation enthalpy:

substituent: molecule; product; bond dissociation enthalpy (kJ/mol)
vinyl: C=Cc1cc(CO)ccn1; C=Cc1cc(CO)[c]cn1 + [H]; 475
methoxycarbonyl: COC(=O)c1cc(CO)ccn1; COC(=O)c1cc(CO)[c]cn1 + [H]; 479
mercapto: OCc1ccnc(S)c1; OCc1[c]cnc(S)c1 + [H]; 477
bromo: OCc1ccnc(Br)c1; OCc1[c]cnc(Br)c1 + [H]; 477
carboxy: O=C(O)c1cc(CO)ccn1; O=C(O)c1cc(CO)[c]cn1 + [H]; 483
acetyl: CC(=O)c1cc(CO)ccn1; CC(=O)c1cc(CO)[c]cn1 + [H]; 479
isopropyl: CC(C)c1cc(CO)ccn1; CC(C)c1cc(CO)[c]cn1 + [H]; 475
cyclopropyl: OCc1ccnc(C2CC2)c1; OCc1[c]cnc(C2CC2)c1 + [H]; 477

chloro: CC(CCl)N=[N+]=[N-]; [CH3] + [N-]=[N+]=N[CH]CCl; 341
methoxycarbonyl: COC(=O)CC(C)N=[N+]=[N-]; COC(=O)C[CH]N=[N+]=[N-] + [CH3]; 349
mercapto: CC(CS)N=[N+]=[N-]; [CH3] + [N-]=[N+]=N[CH]CS; 343
hydroxy: CC(CO)N=[N+]=[N-]; [CH3] + [N-]=[N+]=N[CH]CO; 351
vinyl: C=CCC(C)N=[N+]=[N-]; C=CC[CH]N=[N+]=[N-] + [CH3]; 342
fluoro: CC(CF)N=[N+]=[N-]; [CH3] + [N-]=[N+]=N[CH]CF; 345
H: CC(C)N=[N+]=[N-]; [CH3] + C[CH]N=[N+]=[N-]; 341
cyano: CC(CC#N)N=[N+]=[N-]; [CH3] + N#CC[CH]N=[N+]=[N-]; 352

Hydrolysis of the C(=O)-N bond with O:

substituent: molecule; product; reaction enthalpy (kJ/mol)
aminomethyl: NCC(Cl)NC(=O)c1ccccc1; NCC(N)Cl + O=C(O)c1ccccc1; 8
ethyl: CCC(Cl)NC(=O)c1ccccc1; CCC(N)Cl + O=C(O)c1ccccc1; 3
H: O=C(NCCl)c1ccccc1; NCCl + O=C(O)c1ccccc1; 2
methylsulfonyl: CS(=O)(=O)C(Cl)NC(=O)c1ccccc1; CS(=O)(=O)C(N)Cl + O=C(O)c1ccccc1; 7
nitro: O=C(NC(Cl)[N+](=O)[O-])c1ccccc1; NC(Cl)[N+](=O)[O-] + O=C(O)c1ccccc1; 0
hydroxy: O=C(NC(O)Cl)c1ccccc1; NC(O)Cl + O=C(O)c1ccccc1; 7
methylthio: CSC(Cl)NC(=O)c1ccccc1; CSC(N)Cl + O=C(O)c1ccccc1; 5
methoxy: COC(Cl)NC(=O)c1ccccc1; COC(N)Cl + O=C(O)c1ccccc1; 1